Heats of reaction (computed, isolated molecules, 298.15 K, machine-learned potential, ±3 kJ/mol)

| reaction | ΔH (kJ/mol) |
| --- | --- |
| C=C(F)COC=CCC(C)=O + BrBr (bromine) → CC(=O)CC=COCC(F)(Br)CBr | -113.5 |
| C=C(F)COC=CCC(C)=O + [H][H] (hydrogen) → C=C(F)COC=CCC(C)O | -57.1 |
| C=C(F)COC=CCC(C)=O + O (water) → C=C(F)COC(O)CCC(C)=O | -79.3 |
| C=C(F)COC=CCC(C)=O + ClCl (chlorine) → C=C(F)COC=CC(Cl)C(C)=O + Cl (hydrogen chloride) | -115.1 |
| C=C(F)COC=CCC(C)=O + BrBr (bromine) → C=C(F)COC(Br)C(Br)CC(C)=O | -123.2 |
| C=C(F)COC=CCC(C)=O + [H][H] (hydrogen) → CC(=O)CC=COCC(C)F | -126.8 |
| C=C(F)COC=CCC(C)=O + Br (hydrogen bromide) → CC(=O)CC=COCC(F)CBr | -70.1 |
| C=C(F)COC=CCC(C)=O + ClCl (chlorine) → C=C(F)COC=CCC(=O)CCl + Cl (hydrogen chloride) | -103.2 |
| C=C(F)COC=COC + C (methane) → C=C(C)F + COC=COC | 7.6 |
| C=C(F)COC=COC + O (water) → COC=COCC(F)CO | -34.1 |
| C=C(F)COC=COC + C (methane) → C=CF + CCOC=COC | 20.0 |
| C=C(F)COC=COC + [H][H] (hydrogen) → C=C(F)COCCOC | -115.0 |
| C=C(F)COC=COC + C=CC=C (1,3-butadiene) → COC=COCC1(F)CC=CCC1 | -183.4 |
| C=C(F)COC=COC + C=CC=C (1,3-butadiene) → C=C(F)COC1CC=CCC1OC | -176.6 |
| C=C(F)COC=COC + Br (hydrogen bromide) → COC=COCC(F)CBr | -65.2 |
| C=C(F)COC=COC + BrBr (bromine) → C=C(F)COC(Br)C(Br)OC | -135.3 |
| C=C(N)COC=CO + ClCl (chlorine) → C=C(N)C(Cl)OC=CO + Cl (hydrogen chloride) | -129.7 |
| C=C(N)COC=CO + C=CC=C (1,3-butadiene) → C=C(N)COC1CC=CCC1O | -167.6 |
| C=C(N)COC=CO + C (methane) → C=CN + CCOC=CO | 28.4 |
| C=C(N)COC=CO + O (water) → NC(CO)COC=CO | -8.2 |
| C=C(N)COC=CO + Cl (hydrogen chloride) → C=C(N)COCC(O)Cl | -57.2 |
| C=C(N)COC=CO + BrBr (bromine) → C=C(N)COC(Br)C(O)Br | -120.6 |
| C=C(N)COC=CO + [H][H] (hydrogen) → CC(N)COC=CO | -87.1 |
| C=C(N)COC=CO + Br (hydrogen bromide) → C=C(N)COC(Br)CO | -66.4 |
| C=C(O)COC=CP(C)C + O (water) → CP(C)C=COCC(O)CO | -22.4 |
| C=C(O)COC=CP(C)C + ClCl (chlorine) → C=C(O)COC=CP(C)CCl + Cl (hydrogen chloride) | -115.1 |
| C=C(O)COC=CP(C)C + Br (hydrogen bromide) → CP(C)C=COCC(C)(O)Br | -80.2 |
| C=C(O)COC=CP(C)C + BrBr (bromine) → C=C(O)COC(Br)C(Br)P(C)C | -105.1 |
| C=C(O)COC=CP(C)C + C (methane) → C=C(C)O + COC=CP(C)C | 11.4 |
| C=C(O)COC=CP(C)C + [H][H] (hydrogen) → CC(O)COC=CP(C)C | -114.8 |
| C=C(O)COC=CP(C)C + Cl (hydrogen chloride) → CP(C)C=COCC(O)CCl | -48.5 |
| C=C(O)COC=CP(C)C + C=CC=C (1,3-butadiene) → C=C(O)COC1CC=CCC1P(C)C | -155.0 |
| C=C(S)COC=CCN + O (water) → NCC=COCC(S)CO | -33.4 |
| C=C(S)COC=CCN + Br (hydrogen bromide) → C=C(S)COC(Br)CCN | -81.8 |
| C=C(S)COC=CCN + Cl (hydrogen chloride) → C=C(S)COCC(Cl)CN | -59.4 |
| C=C(S)COC=CCN + C (methane) → C=C(C)S + COC=CCN | 16.0 |
| C=C(S)COC=CCN + O (water) → C=C(S)COC(O)CCN | -82.0 |
| C=C(S)COC=CCN + C (methane) → C=C(S)COC=CC + CN (methylamine) | 21.1 |
| C=C(S)COC=CCN + Cl (hydrogen chloride) → CC(S)(Cl)COC=CCN | -58.0 |
| C=C(S)COC=CCN + C=CC=C (1,3-butadiene) → C=C(S)COC1CC=CCC1CN | -167.3 |
| C=C(S)COC=CS(C)=O + Br (hydrogen bromide) → C=C(S)COC(Br)CS(C)=O | -77.4 |
| C=C(S)COC=CS(C)=O + [H][H] (hydrogen) → CC(S)COC=CS(C)=O | -119.7 |
| C=C(S)COC=CS(C)=O + [H][H] (hydrogen) → C=C(S)COCCS(C)=O | -111.0 |
| C=C(S)COC=CS(C)=O + C=CC=C (1,3-butadiene) → CS(=O)C=COCC1(S)CC=CCC1 | -169.6 |
| C=C(S)COC=CS(C)=O + O (water) → CS(=O)C=COCC(C)(O)S | -58.0 |
| C=C(S)COC=CS(C)=O + C=CC=C (1,3-butadiene) → C=C(S)COC1CC=CCC1S(C)=O | -161.7 |
| C=C(S)COC=CS(C)=O + BrBr (bromine) → C=C(S)COC(Br)C(Br)S(C)=O | -101.4 |
| C=C(S)COC=CS(C)=O + O (water) → C=C(S)COC(O)CS(C)=O | -79.8 |
| C=C([SiH3])COC=CSC + Br (hydrogen bromide) → CSC=COCC(C)([SiH3])Br | -72.8 |
| C=C([SiH3])COC=CSC + O (water) → CSC=COCC([SiH3])CO | -34.7 |
| C=C([SiH3])COC=CSC + C (methane) → C=C[SiH3] + CCOC=CSC | 15.4 |
| C=C([SiH3])COC=CSC + C=CC=C (1,3-butadiene) → CSC=COCC1([SiH3])CC=CCC1 | -160.2 |
| C=C([SiH3])COC=CSC + C (methane) → C=C(C)[SiH3] + COC=CSC | 26.5 |
| C=C([SiH3])COC=CSC + C=CC=C (1,3-butadiene) → C=C([SiH3])COC1CC=CCC1SC | -161.0 |
| C=C([SiH3])COC=CSC + O (water) → C=C([SiH3])COCC(O)SC | -36.7 |
| C=C([SiH3])COC=CSC + OO (hydrogen peroxide) → C=C([SiH3])COC=CS(C)=O + O (water) | -216.5 |
| C=CC(=C)COC=CN(C)C + C=CC=C (1,3-butadiene) → C=C(COC=CN(C)C)C1CC=CCC1 | -151.7 |
| C=CC(=C)COC=CN(C)C + BrBr (bromine) → C=C(COC=CN(C)C)C(Br)CBr | -109.5 |
| C=CC(=C)COC=CN(C)C + ClCl (chlorine) → C=CC(=C)COC=CN(C)CCl + Cl (hydrogen chloride) | -141.8 |
| C=CC(=C)COC=CN(C)C + C (methane) → C=CC (propene) + C=CCOC=CN(C)C | 35.9 |
| C=CC(=C)COC=CN(C)C + O (water) → C=CC(=C)COCC(O)N(C)C | -49.6 |
| C=CC(=C)COC=CN(C)C + [H][H] (hydrogen) → C=C(CC)COC=CN(C)C | -113.9 |
| C=CC(=C)COC=CN(C)C + BrBr (bromine) → C=CC(=C)COC(Br)C(Br)N(C)C | -145.2 |
| C=CC(=C)COC=CN(C)C + Cl (hydrogen chloride) → C=CC(CCl)COC=CN(C)C | -46.7 |